Computed dissociation curves (gas phase, molecules kept rigid in the shapes that they have in contact, zero with the same shapes far apart, ±0.1 kcal/mol):

FCC[C@@H]1CO1 and O=c1cccc[nH]1 (2-pyridone), O···H

{"distance_angstrom": 1.45, "energy_kcal_per_mol": -4.2}
{"distance_angstrom": 1.65, "energy_kcal_per_mol": -10.1}
{"distance_angstrom": 1.85, "energy_kcal_per_mol": -11.3}
{"distance_angstrom": 2.05, "energy_kcal_per_mol": -10.6}
{"distance_angstrom": 2.25, "energy_kcal_per_mol": -9.2}
{"distance_angstrom": 2.55, "energy_kcal_per_mol": -7.0}
{"distance_angstrom": 2.85, "energy_kcal_per_mol": -5.2}
{"distance_angstrom": 3.35, "energy_kcal_per_mol": -3.2}
{"distance_angstrom": 3.85, "energy_kcal_per_mol": -2.1}
{"distance_angstrom": 4.85, "energy_kcal_per_mol": -1.0}
{"distance_angstrom": 5.85, "energy_kcal_per_mol": -0.5}
{"distance_angstrom": 7.85, "energy_kcal_per_mol": -0.2}

CC(C)[C@@H]1CS1 and S (hydrogen sulfide), S···S

{"distance_angstrom": 3.44, "energy_kcal_per_mol": -1.8}
{"distance_angstrom": 3.64, "energy_kcal_per_mol": -3.5}
{"distance_angstrom": 3.84, "energy_kcal_per_mol": -3.9}
{"distance_angstrom": 4.04, "energy_kcal_per_mol": -3.7}
{"distance_angstrom": 4.24, "energy_kcal_per_mol": -3.2}
{"distance_angstrom": 4.54, "energy_kcal_per_mol": -2.4}
{"distance_angstrom": 4.84, "energy_kcal_per_mol": -1.8}
{"distance_angstrom": 5.34, "energy_kcal_per_mol": -1.0}
{"distance_angstrom": 5.84, "energy_kcal_per_mol": -0.6}
{"distance_angstrom": 6.84, "energy_kcal_per_mol": -0.2}
{"distance_angstrom": 7.84, "energy_kcal_per_mol": -0.1}
{"distance_angstrom": 9.84, "energy_kcal_per_mol": 0.0}

C=C[C@@H]1C=CC1 and Cl (hydrogen chloride), C···Cl

{"distance_angstrom": 3.24, "energy_kcal_per_mol": -2.0}
{"distance_angstrom": 3.44, "energy_kcal_per_mol": -3.7}
{"distance_angstrom": 3.64, "energy_kcal_per_mol": -4.1}
{"distance_angstrom": 3.84, "energy_kcal_per_mol": -3.9}
{"distance_angstrom": 4.04, "energy_kcal_per_mol": -3.4}
{"distance_angstrom": 4.34, "energy_kcal_per_mol": -2.6}
{"distance_angstrom": 4.64, "energy_kcal_per_mol": -1.9}
{"distance_angstrom": 5.14, "energy_kcal_per_mol": -1.1}
{"distance_angstrom": 5.64, "energy_kcal_per_mol": -0.7}
{"distance_angstrom": 6.64, "energy_kcal_per_mol": -0.3}
{"distance_angstrom": 7.64, "energy_kcal_per_mol": -0.1}
{"distance_angstrom": 9.64, "energy_kcal_per_mol": 0.0}

C[C@@H](Br)B(O)O and N (ammonia), H···N

{"distance_angstrom": 1.51, "energy_kcal_per_mol": -4.7}
{"distance_angstrom": 1.71, "energy_kcal_per_mol": -9.2}
{"distance_angstrom": 1.91, "energy_kcal_per_mol": -10.2}
{"distance_angstrom": 2.11, "energy_kcal_per_mol": -9.7}
{"distance_angstrom": 2.31, "energy_kcal_per_mol": -8.6}
{"distance_angstrom": 2.61, "energy_kcal_per_mol": -6.8}
{"distance_angstrom": 2.91, "energy_kcal_per_mol": -5.3}
{"distance_angstrom": 3.41, "energy_kcal_per_mol": -3.4}
{"distance_angstrom": 3.91, "energy_kcal_per_mol": -2.3}
{"distance_angstrom": 4.91, "energy_kcal_per_mol": -1.2}
{"distance_angstrom": 5.91, "energy_kcal_per_mol": -0.6}
{"distance_angstrom": 7.91, "energy_kcal_per_mol": -0.3}

C#CCC(N)=O and c1ccoc1 (furan), H···O

{"distance_angstrom": 1.67, "energy_kcal_per_mol": -1.7}
{"distance_angstrom": 1.87, "energy_kcal_per_mol": -5.3}
{"distance_angstrom": 2.07, "energy_kcal_per_mol": -6.1}
{"distance_angstrom": 2.27, "energy_kcal_per_mol": -5.7}
{"distance_angstrom": 2.47, "energy_kcal_per_mol": -4.9}
{"distance_angstrom": 2.77, "energy_kcal_per_mol": -3.6}
{"distance_angstrom": 3.07, "energy_kcal_per_mol": -2.6}
{"distance_angstrom": 3.57, "energy_kcal_per_mol": -1.5}
{"distance_angstrom": 4.07, "energy_kcal_per_mol": -0.9}
{"distance_angstrom": 5.07, "energy_kcal_per_mol": -0.4}
{"distance_angstrom": 6.07, "energy_kcal_per_mol": -0.2}
{"distance_angstrom": 8.07, "energy_kcal_per_mol": -0.1}

C=CCC#N and c1cc[nH]c1 (pyrrole), N···N

{"distance_angstrom": 2.63, "energy_kcal_per_mol": -3.5}
{"distance_angstrom": 2.83, "energy_kcal_per_mol": -6.1}
{"distance_angstrom": 3.03, "energy_kcal_per_mol": -6.7}
{"distance_angstrom": 3.23, "energy_kcal_per_mol": -6.4}
{"distance_angstrom": 3.43, "energy_kcal_per_mol": -5.7}
{"distance_angstrom": 3.73, "energy_kcal_per_mol": -4.6}
{"distance_angstrom": 4.03, "energy_kcal_per_mol": -3.6}
{"distance_angstrom": 4.53, "energy_kcal_per_mol": -2.3}
{"distance_angstrom": 5.03, "energy_kcal_per_mol": -1.5}
{"distance_angstrom": 6.03, "energy_kcal_per_mol": -0.7}
{"distance_angstrom": 7.03, "energy_kcal_per_mol": -0.4}
{"distance_angstrom": 9.03, "energy_kcal_per_mol": -0.2}